Computed positions (Å) and forces (meV/Å, ±9), distorted molecules. Atoms in the order of the SMILES, hydrogens last

CS[C@@H]1C(=O)OC[C@@H]1[C@H]1CO1:

Energy above the relaxed shape: 7427 meV

21
positions, forces
C -1.248 -2.128 2.142 -1762 -283 505
S -0.668 -0.591 1.566 648 2973 4216
C -0.325 -0.770 -0.054 -1009 -3142 -3542
C 0.789 -1.846 -0.217 -1425 -4372 -843
O 0.644 -3.145 -0.187 2031 7429 -159
O 1.959 -0.948 -0.556 4135 -29716 -1626
C 1.765 0.128 -0.443 -759 24837 1125
C 0.364 0.353 -0.752 -4839 4942 11
C -0.240 1.838 -0.278 2521 -4813 289
C -0.384 2.836 -1.260 12466 8920 -5994
O -1.379 2.222 -1.028 -11033 -5388 3110
H -0.466 -2.881 2.072 -496 -348 -332
H -2.216 -2.262 1.527 1473 -792 1318
H -1.453 -1.959 3.258 -15 -220 -1740
H -1.320 -1.084 -0.536 1723 141 -3
H 2.353 0.690 -1.292 -589 5 1374
H 2.182 0.526 0.542 -903 686 -519
H 0.135 0.218 -1.859 555 364 1290
H -0.170 1.955 0.821 -573 509 -960
H -0.107 3.931 -1.030 -1426 -1108 433
H 0.099 2.779 -2.364 -726 -624 2048

Cc1ccc(COCCC(=O)O)cc1:

Energy above the relaxed shape: 1024 meV

28
positions, forces
C 4.352 0.234 -0.301 -15 -4 -4
C 2.922 0.453 0.108 41 -18 -46
C 2.431 1.737 0.337 -38 11 181
C 1.111 1.935 0.729 292 49 -17
C 0.254 0.855 0.912 1041 -101 -1615
C -1.150 1.102 1.158 -452 -1434 7855
O -2.092 0.158 0.826 -61 140 -1730
C -2.262 0.316 -0.568 -719 -664 -629
C -3.261 -0.723 -1.014 -25 22 -155
C -2.709 -2.118 -0.897 -11 -7 2
O -1.548 -2.422 -0.966 19 9 -3
O -3.689 -3.029 -0.738 5 -35 2
C 0.736 -0.432 0.680 90 -52 14
C 2.053 -0.624 0.278 -8 3 129
H 4.454 -0.670 -0.898 -1 -3 -7
H 4.993 0.125 0.574 4 2 9
H 4.727 1.074 -0.883 1 7 -4
H 3.082 2.590 0.194 0 3 7
H 0.745 2.943 0.886 -27 1 -72
H -1.237 0.939 2.452 430 698 -2903
H -1.470 2.102 1.143 -477 1416 -1014
H -2.639 1.321 -0.789 -13 -32 32
H -1.313 0.176 -1.091 -5 -19 27
H -3.516 -0.569 -2.064 -29 -26 -16
H -4.181 -0.651 -0.439 5 10 6
H -3.253 -3.891 -0.706 -15 29 -1
H 0.070 -1.276 0.779 -31 -7 -60
H 2.407 -1.628 0.083 -3 2 11

CC(=O)OC[C@@H](C)OC(=O)CCCO:

Energy above the relaxed shape: 2574 meV

30
positions, forces
C 1.739 -1.382 -2.854 107 -294 1185
C 1.659 -1.991 -1.419 -1451 186 24
O 1.146 -3.032 -1.066 647 473 -1035
O 2.118 -1.119 -0.469 552 224 -2150
C 1.983 -1.530 0.835 -3019 -3672 -74
C 0.590 -1.300 1.372 -1323 992 -4375
C 0.323 -1.679 2.717 4356 111 3070
O 0.324 0.134 1.236 349 1077 970
C -0.269 0.687 0.183 -1314 -7394 -2965
O -0.659 -0.079 -0.774 1106 2836 2488
C -0.421 2.077 0.228 767 2411 -5290
C -1.435 2.671 -0.823 -1817 950 8505
C -2.886 2.516 -0.130 1580 -3522 -5200
O -3.112 1.085 0.145 -1814 4034 3941
H 2.755 -1.022 -2.971 113 81 -221
H 1.060 -0.528 -2.965 137 -251 475
H 1.489 -2.093 -3.638 111 -236 363
H 2.613 -1.010 1.384 3211 2580 2467
H 2.175 -2.615 0.999 120 620 -477
H -0.104 -1.795 0.670 208 199 283
H 0.555 -2.725 2.840 -262 -452 44
H -0.617 -1.449 3.066 -2032 500 635
H 1.141 -1.152 3.388 -1746 -817 -898
H -0.541 2.436 1.138 -991 1456 4285
H 0.573 2.448 -0.040 211 65 -134
H -1.315 3.698 -0.951 633 1809 -57
H -1.371 2.245 -1.675 249 -3253 -5642
H -3.592 2.792 -0.928 -143 263 538
H -2.971 3.129 0.686 -286 869 2282
H -2.779 0.553 -0.498 1745 -1849 -3037

C[C@@H](CBr)OC(=O)CC(=O)O:

Energy above the relaxed shape: 6129 meV

20
positions, forces
C 0.874 -1.929 -0.496 5156 3015 -3673
C 0.129 -0.899 -1.314 -1868 -4519 1739
C -1.068 -1.597 -1.920 1453 270 -2340
Br -1.946 -0.319 -3.051 -611 478 -574
O -0.481 -0.049 -0.457 621 6579 4226
C 0.324 1.085 0.062 8141 -3387 -10016
O 1.620 1.236 -0.650 -7763 -766 4584
C -0.066 2.073 1.023 -2355 209 -7039
C 0.039 1.426 2.165 2653 -3159 12096
O 0.686 0.378 2.524 -2958 3775 -2074
O -0.448 2.313 3.192 2803 -5376 2621
H 1.792 -1.396 -0.093 -1075 -534 -140
H 0.357 -2.274 0.265 -2620 -2014 3336
H 1.326 -2.635 -1.190 -390 -590 283
H 0.632 -0.553 -2.104 2450 2182 -2371
H -1.756 -1.821 -1.188 -1420 -1061 1400
H -0.780 -2.395 -2.629 -218 160 871
H -1.055 2.337 0.744 -1592 123 361
H 0.408 2.977 0.852 1755 1419 234
H 0.001 1.625 4.086 -2162 3198 -3523

C#CCC(=O)/C=C\CO:

Energy above the relaxed shape: 262 meV

17
positions, forces
C 0.878 3.249 0.862 389 1671 -597
C 0.687 2.199 1.380 -441 -2277 659
C 0.423 0.856 1.914 -549 188 -1000
C 0.119 -0.227 0.864 -370 3086 -1294
O 0.678 -1.266 0.906 1201 -2831 561
C -0.764 0.157 -0.275 -602 757 1041
C -0.870 -0.523 -1.421 -298 260 625
C -0.137 -1.773 -1.766 1137 1154 -1507
O -0.479 -2.869 -1.043 -395 -1415 1713
H 1.090 4.211 0.478 -15 118 -123
H 1.224 0.494 2.507 715 -256 554
H -0.466 0.882 2.506 -618 199 735
H -1.361 1.069 -0.089 328 -571 -349
H -1.594 -0.156 -2.121 -141 180 -395
H -0.341 -1.986 -2.814 -38 -175 -41
H 0.945 -1.569 -1.715 -115 18 76
H -0.158 -2.714 -0.133 -188 -102 -658

O=C1OC[C@@H](C(F)F)[C@H]1c1cccs1:

Energy above the relaxed shape: 4199 meV

22
positions, forces
O 2.385 -1.358 -0.565 -1813 859 1267
C 1.805 -0.312 -0.449 4917 -559 -4719
O 2.359 0.707 -1.456 -2041 -441 2724
C 1.652 1.919 -1.184 -2237 -391 -1670
C 0.384 1.522 -0.340 -579 1138 1694
C -0.901 1.172 -1.030 -99 445 -4187
F -0.445 0.082 -2.059 -1752 2789 2249
F -1.362 2.365 -1.735 1206 -2376 699
C 0.863 0.361 0.444 -2891 -2925 -2876
C -0.052 -0.653 1.010 -1726 -1268 298
C -0.375 -1.850 0.339 -1431 -230 705
C -1.440 -2.560 0.955 -2911 2010 5820
C -1.943 -1.844 2.280 6770 838 -7349
S -0.999 -0.360 2.541 244 -2008 -2594
H 1.092 2.220 -2.136 1810 489 916
H 2.300 2.656 -0.646 -790 -430 -744
H 0.102 2.335 0.343 167 7 -146
H -1.876 0.871 -0.574 1550 -494 81
H 1.489 0.579 1.140 3841 2414 4804
H -0.001 -2.256 -0.623 152 899 899
H -2.080 -3.469 0.862 1352 636 -980
H -2.666 -2.034 2.905 -3741 -1403 3105

O[C@H]1CC[C@H](C(F)F)CC1:

Energy above the relaxed shape: 1061 meV

22
positions, forces
O -0.215 -2.031 -2.338 40 42 -198
C -0.401 -0.939 -1.448 101 -636 -580
C -0.683 -1.524 -0.079 368 -158 -2022
C -0.831 -0.337 0.764 -1310 -3287 7669
C 0.351 0.496 1.007 998 1071 -1275
C 0.144 1.596 2.012 -246 -11 106
F 1.251 2.387 2.093 -45 -126 -56
F -0.056 1.080 3.256 27 27 -49
C 0.638 1.080 -0.375 778 614 -109
C 0.818 -0.032 -1.403 -4 17 47
H -0.035 -1.680 -3.213 17 -41 -36
H -1.271 -0.348 -1.763 -2 -21 22
H -1.569 -2.157 -0.133 -44 190 152
H 0.158 -2.164 0.195 2 170 164
H -1.045 -0.860 1.942 381 1301 -2822
H -1.752 0.170 0.709 -948 987 -882
H 1.222 -0.074 1.345 -174 -155 -29
H -0.706 2.242 1.782 15 -13 -6
H 1.526 1.711 -0.339 43 57 -146
H -0.199 1.721 -0.672 4 -11 37
H 1.687 -0.642 -1.147 17 -14 -2
H 1.001 0.396 -2.391 -12 -2 15

COC(=O)[C@@H](CCC(C)=O)OC(C)=O:

Energy above the relaxed shape: 472 meV

28
positions, forces
C 1.337 2.740 -1.189 -123 -78 93
O 0.140 2.265 -0.558 -367 864 -397
C 0.269 1.099 0.063 -8441 4607 -883
O 1.217 0.538 0.182 9275 -5545 1250
C -1.087 0.587 0.517 -397 207 -62
C -1.768 -0.203 -0.592 -9 6 56
C -0.929 -1.371 -1.094 -6 15 -12
C 0.141 -0.972 -2.094 -44 -8 2
C 1.311 -1.904 -2.221 19 -21 -39
O 0.048 0.042 -2.752 13 7 -12
O -0.919 -0.303 1.619 65 12 20
C -0.411 0.273 2.733 -30 -60 -17
C -0.169 -0.746 3.802 -13 17 -4
O -0.182 1.450 2.813 17 26 4
H 1.647 2.036 -1.956 20 3 -34
H 1.072 3.694 -1.627 24 8 -8
H 2.126 2.858 -0.451 19 22 -7
H -1.696 1.437 0.817 -46 -32 15
H -1.982 0.475 -1.418 3 0 2
H -2.714 -0.567 -0.194 -10 -16 -18
H -0.468 -1.910 -0.267 2 -15 11
H -1.568 -2.091 -1.615 4 -9 -3
H 1.893 -1.661 -3.104 -11 -8 21
H 0.979 -2.943 -2.255 12 26 9
H 1.928 -1.782 -1.330 9 -15 5
H -1.017 -1.420 3.886 0 1 2
H 0.017 -0.241 4.743 2 -1 12
H 0.704 -1.334 3.526 12 -11 -2